**Conformers of C[Si](C)(C)[C@H]1C[C@@H](SCBr)[C@](Cl)(C(=O)Oc2cnc[nH]2)O1 (calculated, gas phase, atoms numbered as in the SMILES, hydrogens last, machine-learned potential, ±0.4 kJ/mol)**

| conformer | shape | relative energy (kJ/mol) |
| --- | --- | --- |
| 1 | C1-Si2-C5-C6 -176°; C6-C7-S8-C9 -128°; C7-S8-C9-Br10 66°; C7-C11-C13-O14 4°; C11-C13-O15-C16 179°; hydrogen bond N20-H···O14 2.08 Å | 0.00 |
| 2 | C1-Si2-C5-C6 66°; C6-C7-S8-C9 177°; C7-S8-C9-Br10 60°; C7-C11-C13-O14 109°; C11-C13-O15-C16 174°; hydrogen bond N20-H···O14 2.07 Å | 0.37 |
| 3 | C1-Si2-C5-C6 -58°; C6-C7-S8-C9 -130°; C7-S8-C9-Br10 67°; C7-C11-C13-O14 3°; C11-C13-O15-C16 179° | 1.97 |
| 4 | C1-Si2-C5-C6 -59°; C6-C7-S8-C9 -169°; C7-S8-C9-Br10 -88°; C7-C11-C13-O14 -24°; C11-C13-O15-C16 179° | 7.69 |